**Calculated bonds broken and formed (gas phase, 298.15 K, bond dissociation enthalpies in kcal/mol, ±0.6 kcal/mol)**

CC(=O)c1cnc2nccnc2n1 + ammonia, N → acetamide, CC(N)=O + c1cnc2nccnc2n1
Broken: C-C in CC(=O)c1cnc2nccnc2n1 92.1, N-H in ammonia, N 107.2
Formed: C-N in acetamide, CC(N)=O 98.0, C-H in c1cnc2nccnc2n1 106.5
ΔH = 199.3 - 204.5 = -5.2 kcal/mol